Relaxed molecules, calculated positions (Å). Atoms in the order of the SMILES, hydrogens last

atom  x (Å)   y (Å)   z (Å)
O1    1.577   1.416   1.093
C2    0.437   1.804   1.116
O3    -0.009  2.679   2.041
C4    -0.646  1.422   0.145
C5    -0.258  0.247   -0.737
C6    -0.176  -1.074  0.030
Si7   0.307   -2.518  -1.056
H8    0.749   2.888   2.602
H9    -1.554  1.214   0.713
H10   -0.856  2.314   -0.450
H11   -0.994  0.161   -1.539
H12   0.703   0.461   -1.208
H13   -1.142  -1.294  0.494
H14   0.553   -0.988  0.839
H15   1.647   -2.294  -1.637
H16   -0.662  -2.657  -2.164
H17   0.325   -3.777  -0.285

Bonds of each atom but hydrogen, with their lengths:
O1: C2 1.204
C2: O1 1.204, O3 1.349, C4 1.504
O3: C2 1.349, H8 0.966
C4: C2 1.504, C5 1.520, H9 1.091, H10 1.093
C5: C4 1.520, C6 1.530, H11 1.092, H12 1.091
C6: C5 1.530, Si7 1.870, H13 1.094, H14 1.092
Si7: C6 1.870, H15 1.478, H16 1.478, H17 1.476

Double bond: O1=C2

SMILES: O=C(O)CCC[SiH3]

atom  x (Å)   y (Å)   z (Å)
C1    -1.780  -3.089  -0.293
O2    -0.690  -2.391  -0.853
C3    -0.122  -1.497  0.076
C4    1.052   -0.849  -0.574
C5    1.366   0.456   -0.551
C6    0.589   1.487   0.101
C7    0.989   2.760   0.142
N8    0.180   3.767   0.799
O9    -0.873  3.437   1.325
O10   0.626   4.909   0.776
H11   -2.182  -3.736  -1.067
H12   -2.560  -2.398  0.040
H13   -1.463  -3.697  0.560
H14   0.211   -2.049  0.967
H15   -0.869  -0.768  0.405
H16   1.707   -1.531  -1.102
H17   2.271   0.775   -1.053
H18   -0.350  1.248   0.578
H19   1.896   3.167   -0.275

Bonds of each atom but hydrogen, with their lengths:
C1: O2 1.410, H11 1.086, H12 1.094, H13 1.094
O2: C1 1.410, C3 1.409
C3: O2 1.409, C4 1.490, H14 1.100, H15 1.094
C4: C3 1.490, C5 1.342, H16 1.083
C5: C4 1.342, C6 1.446, H17 1.083
C6: C5 1.446, C7 1.335, H18 1.080
C7: C6 1.335, N8 1.449, H19 1.078
N8: C7 1.449, O9 1.222, O10 1.226
O9: N8 1.222
O10: N8 1.226

Double bonds: C4=C5, C6=C7, N8=O9

C4=C5 Z: C3 and C6 on the same side
C6=C7 E: C5 and N8 on opposite sides

SMILES: COC/C=C\C=C\[N+](=O)[O-]

atom  x (Å)   y (Å)   z (Å)
N1    -0.145  -2.235  -0.862
C2    -0.556  -1.212  -1.811
C3    -0.463  0.248   -1.311
C4    -1.374  0.461   -0.143
C5    -0.957  0.856   1.062
C6    0.477   1.146   1.402
N7    1.002   0.319   2.499
C8    1.377   0.988   0.214
C9    0.955   0.601   -0.990
H10   0.814   -2.076  -0.581
H11   -0.702  -2.162  -0.019
H12   -1.586  -1.415  -2.106
H13   0.057   -1.314  -2.707
H14   -0.805  0.877   -2.143
H15   -2.426  0.253   -0.302
H16   -1.675  0.974   1.866
H17   0.551   2.181   1.752
H18   0.897   -0.660  2.255
H19   0.458   0.470   3.340
H20   2.425   1.198   0.387
H21   1.673   0.504   -1.798

Bonds of each atom but hydrogen, with their lengths:
N1: C2 1.455, H10 1.012, H11 1.013
C2: N1 1.455, C3 1.546, H12 1.090, H13 1.090
C3: C2 1.546, C4 1.497, C9 1.496, H14 1.098
C4: C3 1.497, C5 1.335, H15 1.084
C5: C4 1.335, C6 1.502, H16 1.084
C6: C5 1.502, N7 1.471, C8 1.499, H17 1.095
N7: C6 1.471, H18 1.014, H19 1.013
C8: C6 1.499, C9 1.333, H20 1.083
C9: C3 1.496, C8 1.333, H21 1.085

Double bonds: C4=C5, C8=C9

C6 [C@@H]: H17, N7, C8 clockwise seen from C5

SMILES: NC[C@H]1C=C[C@@H](N)C=C1

atom  x (Å)   y (Å)   z (Å)
O1    0.873   2.571   0.200
C2    1.849   1.887   0.327
O3    3.096   2.278   0.023
C4    1.861   0.475   0.866
O5    0.541   0.049   1.151
C6    -0.201  -0.206  0.060
O7    0.218   -0.209  -1.065
C8    -1.642  -0.456  0.441
N9    -2.414  -1.010  -0.643
N10   -1.987  -2.266  -1.074
O11   -1.372  -2.945  -0.274
O12   -2.323  -2.582  -2.197
H13   3.032   3.183   -0.310
H14   2.404   0.451   1.806
H15   2.343   -0.182  0.146
H16   -2.093  0.501   0.703
H17   -1.695  -1.105  1.308
H18   -2.490  -0.433  -1.470

Bonds of each atom but hydrogen, with their lengths:
O1: C2 1.199
C2: O1 1.199, O3 1.342, C4 1.511
O3: C2 1.342, H13 0.966
C4: C2 1.511, O5 1.416, H14 1.086, H15 1.087
O5: C4 1.416, C6 1.344
C6: O5 1.344, O7 1.200, C8 1.511
O7: C6 1.200
C8: C6 1.511, N9 1.442, H16 1.090, H17 1.084
N9: C8 1.442, N10 1.395, H18 1.011
N10: N9 1.395, O11 1.216, O12 1.214
O11: N10 1.216
O12: N10 1.214

Double bonds: O1=C2, C6=O7, N10=O11

SMILES: O=C(O)COC(=O)CN[N+](=O)[O-]

atom  x (Å)   y (Å)   z (Å)
C1    0.671   0.288   -2.971
C2    -0.124  0.643   -1.964
C3    -0.953  -0.320  -1.174
O4    -0.662  -0.197  0.225
C5    0.575   -0.647  0.575
C6    1.154   -0.310  1.727
C7    2.504   -0.816  2.129
C8    3.561   0.275   2.006
O9    3.713   0.709   0.667
P10   -2.769  -0.058  -1.477
C11   -3.432  -1.190  -0.194
C12   -3.000  1.544   -0.610
H13   0.761   -0.747  -3.275
H14   1.242   1.019   -3.524
H15   -0.196  1.684   -1.665
H16   -0.732  -1.343  -1.498
H17   1.045   -1.330  -0.127
H18   0.645   0.391   2.380
H19   2.485   -1.175  3.161
H20   2.794   -1.654  1.493
H21   3.301   1.117   2.657
H22   4.533   -0.102  2.315
H23   2.830   0.871   0.321
H24   -3.252  -2.223  -0.488
H25   -2.981  -1.008  0.781
H26   -4.510  -1.044  -0.129
H27   -4.071  1.730   -0.526
H28   -2.570  2.355   -1.197
H29   -2.557  1.537   0.385

Bonds of each atom but hydrogen, with their lengths:
C1: C2 1.331, H13 1.082, H14 1.080
C2: C1 1.331, C3 1.496, H15 1.085
C3: C2 1.496, O4 1.434, P10 1.860, H16 1.096
O4: C3 1.434, C5 1.362
C5: O4 1.362, C6 1.333, H17 1.086
C6: C5 1.333, C7 1.497, H18 1.085
C7: C6 1.497, C8 1.524, H19 1.093, H20 1.091
C8: C7 1.524, O9 1.416, H21 1.096, H22 1.087
O9: C8 1.416, H23 0.962
P10: C3 1.860, C11 1.835, C12 1.836
C11: P10 1.835, H24 1.089, H25 1.090, H26 1.090
C12: P10 1.836, H27 1.090, H28 1.090, H29 1.089

Double bonds: C1=C2, C5=C6

C3 [C@@H]: H16, O4, P10 clockwise seen from C2
C5=C6 E: O4 and C7 on opposite sides

SMILES: C=C[C@@H](O/C=C/CCO)P(C)C

atom  x (Å)   y (Å)   z (Å)
C1    -3.043  -0.854  0.857
C2    -1.828  -1.185  0.273
C3    -0.824  -1.730  1.068
C4    0.502   -2.132  0.472
O5    0.923   -1.272  -0.560
C6    1.361   -0.017  -0.067
C7    1.603   0.899   -1.232
C8    1.954   2.371   -0.917
C9    1.064   2.791   -2.108
C10   0.379   1.408   -2.025
C11   -1.101  -1.911  2.418
C12   -2.353  -1.553  2.906
N13   -3.322  -1.030  2.152
H14   -3.835  -0.426  0.255
H15   -1.655  -1.012  -0.781
H16   0.411   -3.122  0.022
H17   1.259   -2.190  1.263
H18   2.276   -0.153  0.524
H19   0.597   0.419   0.589
H20   2.340   0.458   -1.904
H21   1.512   2.679   0.032
H22   3.003   2.660   -0.930
H23   0.442   3.674   -1.988
H24   1.649   2.889   -3.021
H25   0.128   0.902   -2.954
H26   -0.503  1.440   -1.384
H27   -0.354  -2.318  3.087
H28   -2.587  -1.686  3.954

Bonds of each atom but hydrogen, with their lengths:
C1: C2 1.388, N13 1.336, H14 1.083
C2: C1 1.388, C3 1.392, H15 1.082
C3: C2 1.392, C4 1.508, C11 1.390
C4: C3 1.508, O5 1.408, H16 1.091, H17 1.096
O5: C4 1.408, C6 1.418
C6: O5 1.418, C7 1.502, H18 1.098, H19 1.097
C7: C6 1.502, C8 1.546, C10 1.545, H20 1.091
C8: C7 1.546, C9 1.545, H21 1.091, H22 1.088
C9: C8 1.545, C10 1.546, H23 1.087, H24 1.089
C10: C7 1.545, C9 1.546, H25 1.087, H26 1.091
C11: C3 1.390, C12 1.391, H27 1.082
C12: C11 1.391, N13 1.335, H28 1.082
N13: C1 1.336, C12 1.335

Aromatic bonds: C1:C2, C1:N13, C2:C3, C3:C11, C11:C12, C12:N13

SMILES: c1cc(COCC2CCC2)ccn1

atom  x (Å)   y (Å)   z (Å)
Cl1   2.086   0.855   3.421
C2    0.427   0.308   2.983
C3    0.460   -0.460  1.712
C4    -0.087  -0.052  0.556
C5    -0.036  -0.927  -0.637
C6    -1.063  -0.910  -1.582
C7    -0.997  -1.763  -2.676
N8    0.012   -2.606  -2.907
C9    1.002   -2.604  -2.010
C10   1.026   -1.799  -0.879
C11   -0.806  1.252   0.419
C12   -0.414  2.188   -0.691
C13   -0.092  2.542   0.730
H14   0.095   -0.309  3.812
H15   -0.186  1.197   2.915
H16   0.953   -1.423  1.758
H17   -1.907  -0.245  -1.469
H18   -1.795  -1.767  -3.408
H19   1.825   -3.278  -2.212
H20   1.877   -1.836  -0.214
H21   -1.862  1.226   0.658
H22   -1.197  2.736   -1.193
H23   0.403   1.878   -1.325
H24   0.939   2.471   1.042
H25   -0.660  3.332   1.200

Bonds of each atom but hydrogen, with their lengths:
Cl1: C2 1.801
C2: Cl1 1.801, C3 1.485, H14 1.085, H15 1.082
C3: C2 1.485, C4 1.342, H16 1.083
C4: C3 1.342, C5 1.480, C11 1.495
C5: C4 1.480, C6 1.396, C10 1.395
C6: C5 1.396, C7 1.389, H17 1.080
C7: C6 1.389, N8 1.335, H18 1.083
N8: C7 1.335, C9 1.336
C9: N8 1.336, C10 1.388, H19 1.083
C10: C5 1.395, C9 1.388, H20 1.081
C11: C4 1.495, C12 1.504, C13 1.507, H21 1.083
C12: C11 1.504, C13 1.499, H22 1.080, H23 1.080
C13: C11 1.507, C12 1.499, H24 1.080, H25 1.081

Double bond: C3=C4
Aromatic bonds: C5:C6, C5:C10, C6:C7, C7:N8, N8:C9, C9:C10

C3=C4 E: C2 and C5 on opposite sides

SMILES: ClC/C=C(/c1ccncc1)C1CC1

atom  x (Å)   y (Å)   z (Å)
C1    4.758   -2.348  -0.413
C2    3.640   -2.315  0.045
C3    2.320   -2.303  0.582
C4    1.642   -1.179  0.868
C5    2.159   0.178   0.673
C6    1.722   1.274   1.620
C7    1.215   1.283   0.215
C8    -0.208  0.978   -0.098
C9    -0.525  0.282   -1.268
C10   -1.843  -0.006  -1.588
C11   -2.864  0.402   -0.734
C12   -4.291  0.124   -1.098
F13   -5.079  0.047   -0.020
F14   -4.799  1.088   -1.882
F15   -4.421  -1.025  -1.770
C16   -2.566  1.096   0.431
C17   -1.242  1.381   0.742
H18   5.740   -2.378  -0.814
H19   1.858   -3.264  0.760
H20   0.639   -1.275  1.266
H21   3.169   0.237   0.294
H22   1.028   0.984   2.397
H23   2.454   2.009   1.913
H24   1.676   2.001   -0.451
H25   0.273   -0.048  -1.920
H26   -2.079  -0.554  -2.488
H27   -3.362  1.409   1.092
H28   -1.011  1.922   1.650

Bonds of each atom but hydrogen, with their lengths:
C1: C2 1.209, H18 1.061
C2: C1 1.209, C3 1.425
C3: C2 1.425, C4 1.343, H19 1.081
C4: C3 1.343, C5 1.465, H20 1.083
C5: C4 1.465, C6 1.513, C7 1.524, H21 1.080
C6: C5 1.513, C7 1.494, H22 1.081, H23 1.078
C7: C5 1.524, C6 1.494, C8 1.489, H24 1.082
C8: C7 1.489, C9 1.398, C17 1.392
C9: C8 1.398, C10 1.387, H25 1.082
C10: C9 1.387, C11 1.392, H26 1.080
C11: C10 1.392, C12 1.499, C16 1.388
C12: C11 1.499, F13 1.338, F14 1.342, F15 1.337
F13: C12 1.338
F14: C12 1.342
F15: C12 1.337
C16: C11 1.388, C17 1.390, H27 1.081
C17: C8 1.392, C16 1.390, H28 1.082

Double bond: C3=C4
Triple bond: C1#C2
Aromatic bonds: C8:C9, C8:C17, C9:C10, C10:C11, C11:C16, C16:C17

C3=C4 Z: C2 and C5 on the same side

SMILES: C#C/C=C\[C@@H]1C[C@@H]1c1ccc(C(F)(F)F)cc1